# Bond strengths of C(#CC1CCC(C=Cc2ccsc2)CC1)c1cnn[nH]1, calculated (isolated molecules, 298.15 K, ±0.7 kcal/mol)

bond	radicals formed	bond dissociation enthalpy (kcal/mol)
C-C	[C]#Cc1cnn[nH]1 + [CH]1CCC(C=Cc2ccsc2)CC1	122.7
C-C	C(#CC1CC[CH]CC1)c1cnn[nH]1 + [CH]=Cc1ccsc1	101.2
C-C	[CH]=CC1CCC(C#Cc2cnn[nH]2)CC1 + [c]1ccsc1	120.0
C-C	[C]#CC1CCC(C=Cc2ccsc2)CC1 + [c]1cnn[nH]1	147.9
C-H	C(#Cc1cnn[nH]1)[C]1CCC(C=Cc2ccsc2)CC1 + hydrogen atom, [H]	84.5
C-H	C(#CC1[CH]CC(C=Cc2ccsc2)CC1)c1cnn[nH]1 + hydrogen atom, [H]	100.2
C-H	C(#CC1C[CH]C(C=Cc2ccsc2)CC1)c1cnn[nH]1 + hydrogen atom, [H]	99.5
C-H	C(#CC1CC[C](C=Cc2ccsc2)CC1)c1cnn[nH]1 + hydrogen atom, [H]	80.0
C-H	[C](=Cc1ccsc1)C1CCC(C#Cc2cnn[nH]2)CC1 + hydrogen atom, [H]	108.7
C-H	[C](=CC1CCC(C#Cc2cnn[nH]2)CC1)c1ccsc1 + hydrogen atom, [H]	105.0
C-H	C(#CC1CCC(C=Cc2[c]csc2)CC1)c1cnn[nH]1 + hydrogen atom, [H]	115.0
C-H	C(#CC1CCC(C=Cc2c[c]sc2)CC1)c1cnn[nH]1 + hydrogen atom, [H]	117.6
C-H	C(#CC1CCC(C=Cc2[c]scc2)CC1)c1cnn[nH]1 + hydrogen atom, [H]	118.0
C-H	C(#CC1CCC(C=Cc2ccsc2)CC1)c1[c]nn[nH]1 + hydrogen atom, [H]	120.3
N-H	C(#CC1CCC(C=Cc2ccsc2)CC1)C1=CN=N[N]1 + hydrogen atom, [H]	101.5